**Calculated effects of one substituent (gas phase, 298.15 K, from a machine-learned potential, ±2 kJ/mol)**

Bond dissociation enthalpy:

substituent	molecule	product	bond dissociation enthalpy (kJ/mol)
H	CN(C)C(=O)CC#N	C[N]C + N#CC[C]=O	390
methyl	CCN(C)C(=O)CC#N	CC[N]C + N#CC[C]=O	391
isopropyl	CC(C)CN(C)C(=O)CC#N	C[N]CC(C)C + N#CC[C]=O	392
ethynyl	C#CCN(C)C(=O)CC#N	C#CC[N]C + N#CC[C]=O	393
mercapto	CN(CS)C(=O)CC#N	C[N]CS + N#CC[C]=O	393
methylthio	CSCN(C)C(=O)CC#N	C[N]CSC + N#CC[C]=O	394
vinyl	C=CCN(C)C(=O)CC#N	C=CC[N]C + N#CC[C]=O	396
phenyl	CN(Cc1ccccc1)C(=O)CC#N	C[N]Cc1ccccc1 + N#CC[C]=O	396

substituent	molecule	product	bond dissociation enthalpy (kJ/mol)
methylthio	CSC(O)C(=O)OCC(C)(C)C	CSC([O])C(=O)OCC(C)(C)C + [H]	443
acetoxy	CC(=O)OC(O)C(=O)OCC(C)(C)C	CC(=O)OC([O])C(=O)OCC(C)(C)C + [H]	452
acetyl	CC(=O)C(O)C(=O)OCC(C)(C)C	CC(=O)C([O])C(=O)OCC(C)(C)C + [H]	453
methoxy	COC(O)C(=O)OCC(C)(C)C	COC([O])C(=O)OCC(C)(C)C + [H]	453
ethyl	CCC(O)C(=O)OCC(C)(C)C	CCC([O])C(=O)OCC(C)(C)C + [H]	461
carbamoyl	CC(C)(C)COC(=O)C(O)C(N)=O	CC(C)(C)COC(=O)C([O])C(N)=O + [H]	462
dimethylamino	CN(C)C(O)C(=O)OCC(C)(C)C	CN(C)C([O])C(=O)OCC(C)(C)C + [H]	463
chloro	CC(C)(C)COC(=O)C(O)Cl	CC(C)(C)COC(=O)C([O])Cl + [H]	463

Hydration of the carbonyl group with O:

substituent	molecule	product	reaction enthalpy (kJ/mol)
cyanomethyl	N#CCC(=O)CO	N#CCC(O)(O)CO	-39
H	O=CCO	OCC(O)O	-35
hydroxymethyl	O=C(CO)CO	OCC(O)(O)CO	-33
fluoromethyl	O=C(CO)CF	OCC(O)(O)CF	-32
methyl	CC(=O)CO	CC(O)(O)CO	-28
ethyl	CCC(=O)CO	CCC(O)(O)CO	-25
vinyl	C=CC(=O)CO	C=CC(O)(O)CO	-20